## Enthalpies of isomers (computed, isolated molecules, 298.15 K)

### C13H15NO (±0.03 eV)

isomer: relative enthalpy (eV)
- CC(C)(C)c1cccc(C(=O)CC#N)c1: 0.000
- Cc1ccc(C[C@H](N)c2ccco2)cc1: 0.408
- Nc1ccc(CC(=O)/C=C/C2CC2)cc1: 1.150
- C#CCNC(=O)c1cccc(C(C)C)c1: 1.162

### C5H8N2O2S (±0.02 eV)

- CSCC(=O)/N=C/C(N)=O: 0.000
- CS(=O)(=O)CC(=N)CC#N: 0.823

### C11H21NO2S (±0.011 eV)

- C[C@H](CCO)[C@@H]1CC[C@H](C(N)=O)CSC1: 0.000
- C[C@H](CCO)[C@@H]1CC[C@@H](C(N)=O)CSC1: 0.006
- C[C@H](CCO)[C@H]1CC[C@H](C(N)=O)CSC1: 0.014
- C[C@H](CCO)[C@H]1CC[C@@H](C(N)=O)CSC1: 0.027